Snake cut from lithium fluoride, Li16F16, heated, 1.5 ps at each temperature, calculated

temperature (K): 300, 700, 1100, 1600, 2200
bonds left from before heating: 100%, 96%, 90%, 60%, 30%
pieces: 1, 1, 1, 1, 2
outcome: holds its shape, holds its shape, bends but holds, loses its order, loses its order and sheds a piece

Pieces at the end of 2200 K: Li14F14 and Li2F2

---

Spider cut from different solids and heated, 1.5 ps at each temperature

cut from         atoms       300 K                         700 K                         1100 K                        1600 K                        2200 K
zinc oxide       Zn21O21     loses its shape without heat  loses its shape without heat  loses its shape without heat  loses its shape without heat  loses its shape without heat
silicon          H46Si49     holds its shape               holds its shape               holds its shape               holds its shape               holds its shape
diamond          C46H48      holds its shape               holds its shape               holds its shape               holds its shape               holds its shape
germanium        Ge50H40     holds its shape               holds its shape               holds its shape               holds its shape               loses a piece
gallium nitride  Ga16N16     bends but holds               loses a piece                 loses a piece                 loses a piece                 loses a piece
silicon carbide  C24H56Si24  holds its shape               holds its shape               holds its shape               holds its shape               holds its shape

---

Spider cut from silicon, H32Si26, heated, 1.5 ps at each temperature

| temperature (K) | bonds left from before heating | pieces | outcome |
| --- | --- | --- | --- |
| 300 | 100% | 1 | holds its shape |
| 700 | 100% | 1 | holds its shape |
| 1100 | 100% | 1 | holds its shape |
| 1600 | 100% | 1 | holds its shape |
| 2200 | 100% | 1 | holds its shape |